## Conformers (computed, isolated molecules, atoms numbered as in the SMILES, hydrogens last, ±0.4 kJ/mol)

### c1ncc(CN[C@H]2C[C@H]3CCCCC[C@H]32)cn1

conformer,shape,relative energy (kJ/mol)
1,C3-C4-C5-N6 -132°; C4-C5-N6-C7 73°; C5-N6-C7-C8 68°,0.00
2,C3-C4-C5-N6 -52°; C4-C5-N6-C7 -180°; C5-N6-C7-C8 67°,0.53
3,C3-C4-C5-N6 77°; C4-C5-N6-C7 72°; C5-N6-C7-C8 158°,1.54
4,C3-C4-C5-N6 -57°; C4-C5-N6-C7 -75°; C5-N6-C7-C8 80°,3.22
5,C3-C4-C5-N6 -81°; C4-C5-N6-C7 -64°; C5-N6-C7-C8 175°,3.94

### c1ncc(CN[C@H]2C[C@H]3CCCCC[C@@H]32)cn1

conformer,shape,relative energy (kJ/mol)
1,C3-C4-C5-N6 -134°; C4-C5-N6-C7 75°; C5-N6-C7-C8 168°,0.00
2,C3-C4-C5-N6 -131°; C4-C5-N6-C7 73°; C5-N6-C7-C8 70°,2.06
3,C3-C4-C5-N6 -49°; C4-C5-N6-C7 179°; C5-N6-C7-C8 67°,2.82
4,C3-C4-C5-N6 -55°; C4-C5-N6-C7 -179°; C5-N6-C7-C8 67°,2.97
5,C3-C4-C5-N6 -60°; C4-C5-N6-C7 -180°; C5-N6-C7-C8 -178°,3.94

### c1ncc(CN[C@H]2C[C@@H]3CCCCC[C@H]32)cn1

conformer,shape,relative energy (kJ/mol)
1,C3-C4-C5-N6 58°; C4-C5-N6-C7 -179°; C5-N6-C7-C8 81°,0.00
2,C3-C4-C5-N6 -55°; C4-C5-N6-C7 177°; C5-N6-C7-C8 170°,0.27
3,C3-C4-C5-N6 -130°; C4-C5-N6-C7 180°; C5-N6-C7-C8 81°,1.14
4,C3-C4-C5-N6 -93°; C4-C5-N6-C7 61°; C5-N6-C7-C8 78°,2.13
5,C3-C4-C5-N6 -51°; C4-C5-N6-C7 -84°; C5-N6-C7-C8 86°,3.83

### c1ncc(CN[C@H]2C[C@@H]3CCCCC[C@@H]32)cn1

conformer,shape,relative energy (kJ/mol)
1,C3-C4-C5-N6 -51°; C4-C5-N6-C7 -70°; C5-N6-C7-C8 -172°,0.00
2,C3-C4-C5-N6 48°; C4-C5-N6-C7 -177°; C5-N6-C7-C8 -172°,2.10
3,C3-C4-C5-N6 -60°; C4-C5-N6-C7 -71°; C5-N6-C7-C8 87°,3.69
4,C3-C4-C5-N6 58°; C4-C5-N6-C7 -176°; C5-N6-C7-C8 75°,4.00
5,C3-C4-C5-N6 119°; C4-C5-N6-C7 -77°; C5-N6-C7-C8 92°,8.21

### NC(=O)[C@H]1CNCN[C@H]2NC[C@](S)(Cl)C[C@H]2C1

conformer,shape,relative energy (kJ/mol)
1,H18-N1-C2-O3 -174°; N1-C2-C4-C5 133°; C11-C12-S13-H31 -64°; N8 on C9 equatorial; S13 on C12 axial; Cl14 on C12 equatorial; C17 on C16 axial,0.00
2,H18-N1-C2-O3 -174°; N1-C2-C4-C5 118°; C11-C12-S13-H31 65°; N8 on C9 equatorial; S13 on C12 axial; Cl14 on C12 equatorial; C17 on C16 axial,7.10
3,H18-N1-C2-O3 8°; N1-C2-C4-C5 -77°; C11-C12-S13-H31 -60°; N8 on C9 axial; S13 on C12 equatorial; Cl14 on C12 axial; C17 on C16 equatorial,10.47
4,H18-N1-C2-O3 -176°; N1-C2-C4-C5 105°; C11-C12-S13-H31 175°; N8 on C9 axial; S13 on C12 equatorial; Cl14 on C12 axial; C17 on C16 equatorial,12.44
5,H18-N1-C2-O3 8°; N1-C2-C4-C5 -78°; C11-C12-S13-H31 65°; N8 on C9 axial; S13 on C12 equatorial; Cl14 on C12 axial; C17 on C16 equatorial,14.24

### NC(=O)[C@H]1CNCN[C@@H]2NC[C@](S)(Cl)C[C@H]2C1

conformer,shape,relative energy (kJ/mol)
1,H18-N1-C2-O3 174°; N1-C2-C4-C5 143°; C11-C12-S13-H31 176°; N8 on C9 equatorial; S13 on C12 equatorial; Cl14 on C12 axial; C17 on C16 equatorial,0.00
2,H18-N1-C2-O3 -177°; N1-C2-C4-C5 143°; C11-C12-S13-H31 65°; N8 on C9 equatorial; S13 on C12 equatorial; Cl14 on C12 axial; C17 on C16 equatorial,1.35
3,H18-N1-C2-O3 -173°; N1-C2-C4-C5 123°; C11-C12-S13-H31 -58°; N8 on C9 equatorial; S13 on C12 equatorial; Cl14 on C12 axial; C17 on C16 equatorial,3.16
4,H18-N1-C2-O3 -5°; N1-C2-C4-C5 143°; C11-C12-S13-H31 -57°; N8 on C9 equatorial; S13 on C12 equatorial; Cl14 on C12 axial; C17 on C16 equatorial,4.77
5,H18-N1-C2-O3 7°; N1-C2-C4-C5 -87°; C11-C12-S13-H31 64°; N8 on C9 equatorial; S13 on C12 equatorial; Cl14 on C12 axial; C17 on C16 equatorial,10.16